## Enthalpies of isomers (computed, isolated molecules, 298.15 K, machine-learned potential, ±1 kJ/mol)

### C6H12N2O

{"isomer": "C1NC[C@H]2CCO[C@@H]2N1", "relative_enthalpy_kj_per_mol": 21}
{"isomer": "C1NC[C@H]2CCO[C@H]2N1", "relative_enthalpy_kj_per_mol": 0}

### C13H21N3O2S

{"isomer": "COC(=O)CS[C@H]1CNC[C@@H]1CCCc1cnc[nH]1", "relative_enthalpy_kj_per_mol": 5}
{"isomer": "COC(=O)CS[C@H]1CNC[C@H]1CCCc1cnc[nH]1", "relative_enthalpy_kj_per_mol": 0}